Computed conformers of Nc1scc(S[C@@]23CCC[C@@H](O)[C@@H]2CCNC3)c1NO (isolated molecules, atoms numbered as in the SMILES, hydrogens last, ±0.004 eV)

| conformer | shape | ΔE (eV) |
| --- | --- | --- |
| 1 | H21-N1-C2-S3 -50°; C4-C5-S6-C7 -88°; C5-S6-C7-C8 75°; C10-C11-O12-H31 -52°; C5-C18-N19-O20 70°; S6 on C7 equatorial; C17 on C7 axial; O12 on C11 equatorial; C14 on C13 equatorial; S6 on C7 axial; C8 on C7 equatorial; C11 on C13 axial; hydrogen bond N19-H···N16 2.07 Å | 0.000 |
| 2 | H21-N1-C2-S3 19°; C4-C5-S6-C7 94°; C5-S6-C7-C8 67°; C10-C11-O12-H31 67°; C5-C18-N19-O20 -131°; S6 on C7 axial; C17 on C7 equatorial; O12 on C11 axial; C14 on C13 axial; S6 on C7 equatorial; C8 on C7 axial; C11 on C13 equatorial; hydrogen bond N1-H···O20 2.27 Å | 0.129 |
| 3 | H21-N1-C2-S3 -145°; C4-C5-S6-C7 102°; C5-S6-C7-C8 -54°; C10-C11-O12-H31 -54°; C5-C18-N19-O20 130°; S6 on C7 equatorial; C17 on C7 axial; O12 on C11 equatorial; C14 on C13 equatorial; S6 on C7 axial; C8 on C7 equatorial; C11 on C13 axial; hydrogen bond N1-H···O20 2.19 Å | 0.143 |
| 4 | H21-N1-C2-S3 -146°; C4-C5-S6-C7 94°; C5-S6-C7-C8 74°; C10-C11-O12-H31 173°; C5-C18-N19-O20 121°; S6 on C7 axial; C17 on C7 equatorial; O12 on C11 axial; C14 on C13 axial; S6 on C7 equatorial; C8 on C7 axial; C11 on C13 equatorial | 0.165 |
| 5 | H21-N1-C2-S3 51°; C4-C5-S6-C7 -84°; C5-S6-C7-C8 79°; C10-C11-O12-H31 175°; C5-C18-N19-O20 117°; S6 on C7 axial; C17 on C7 equatorial; O12 on C11 axial; C14 on C13 axial; S6 on C7 equatorial; C8 on C7 axial; C11 on C13 equatorial | 0.205 |